## Conformers of C=C/C=C(\C=O)C(=O)COC (computed, gas phase, atoms numbered as in the SMILES, hydrogens last, ±0.004 eV)

conformer	shape	energy above the lowest (eV)
1	C1-C2-C3-C4 -180°; C3-C4-C5-O6 2°; C3-C4-C7-O8 -163°; C4-C7-C9-O10 43°; C7-C9-O10-C11 67°	0.000
2	C1-C2-C3-C4 -180°; C3-C4-C5-O6 -162°; C3-C4-C7-O8 29°; C4-C7-C9-O10 39°; C7-C9-O10-C11 -158°	0.009
3	C1-C2-C3-C4 -180°; C3-C4-C5-O6 -180°; C3-C4-C7-O8 7°; C4-C7-C9-O10 174°; C7-C9-O10-C11 78°	0.036
4	C1-C2-C3-C4 180°; C3-C4-C5-O6 6°; C3-C4-C7-O8 -179°; C4-C7-C9-O10 178°; C7-C9-O10-C11 76°	0.049